# Enthalpies of homolysis, calculated (isolated molecules, 298.15 K, machine-learned potential, ±1.9 kJ/mol)

## C=CCSCC(N)=O

bond  radicals formed         enthalpy of homolysis (kJ/mol)
C-C   [CH]=C + [CH2]SCC(N)=O  400
C-S   [CH2]C=C + NC(=O)C[S]   257
C-S   C=CC[S] + [CH2]C(N)=O   306
C-C   [CH2]SCC=C + N[C]=O     341
C-N   C=CCSC[C]=O + [NH2]     419
C-H   [CH]=CCSCC(N)=O + [H]   468
C-H   C=[C]CSCC(N)=O + [H]    458
C-H   C=C[CH]SCC(N)=O + [H]   349
C-H   C=CCS[CH]C(N)=O + [H]   381
N-H   C=CCSCC([NH])=O + [H]   473

## C=CCSCC1CC1

bond  radicals formed        enthalpy of homolysis (kJ/mol)
C-C   [CH]=C + [CH2]SCC1CC1  394
C-S   [CH2]C=C + [S]CC1CC1   252
C-S   C=CC[S] + [CH2]C1CC1   303
C-C   [CH2]SCC=C + [CH]1CC1  383
C-H   [CH]=CCSCC1CC1 + [H]   464
C-H   C=[C]CSCC1CC1 + [H]    449
C-H   C=C[CH]SCC1CC1 + [H]   347
C-H   C=CCS[CH]C1CC1 + [H]   386
C-H   C=CCSC[C]1CC1 + [H]    445
C-H   C=CCSCC1[CH]C1 + [H]   455

## C=CCSCC=C

bond  radicals formed      enthalpy of homolysis (kJ/mol)
C-C   [CH]=C + [CH2]SCC=C  390
C-S   [CH2]C=C + C=CC[S]   253
C-H   [CH]=CCSCC=C + [H]   460
C-H   C=[C]CSCC=C + [H]    445
C-H   C=C[CH]SCC=C + [H]   341